Calculated isomers (isolated molecules, 298.15 K):

C12H10BrN3OS (±0.3 kcal/mol)

isomer: ΔH relative to the lowest isomer listed (kcal/mol)
N/C=C(\Br)c1nnsc1CC(=O)c1ccccc1: 0.0
N/C=C(/Br)c1nnsc1CC(=O)c1ccccc1: 0.9

C9H10ClN3O (±0.2 kcal/mol)

C#C[C@@H]1C[C@H](OCc2nnc[nH]2)[C@H]1Cl: 0.0
C#C[C@@H]1C[C@@H](OCc2nnc[nH]2)[C@@H]1Cl: 1.3
C#C[C@@H]1C[C@@H](OCc2nnc[nH]2)[C@H]1Cl: 1.5
C#C[C@@H]1C[C@H](OCc2nnc[nH]2)[C@@H]1Cl: 1.9

C10H19NO (±0.2 kcal/mol)

C1CC[C@@H]2CCCO[C@H]2CNC1: 0.0
C1CC[C@@H]2CCCO[C@@H]2CNC1: 6.7

C5H13BN2O4S (±0.2 kcal/mol)

NS(=O)(=O)[C@@H]1CC[C@@H](B(O)O)CN1: 0.0
NS(=O)(=O)[C@@H]1CC[C@H](B(O)O)CN1: 1.4

C7H11NOS (±0.2 kcal/mol)

CS/N=C/C=C/CC(C)=O: 0.0
CS/N=C\C=C\CC(C)=O: 0.9
CS/N=C/C=C\CC(C)=O: 1.8
CS/N=C\C=C/CC(C)=O: 2.7

C15H16F2N4O3 (±1 kcal/mol)

CC(C)[C@@H]1N[C@H]1OC(=O)c1nc(CO)c2cncc(C(F)F)c2n1: 0.0
COc1cc(NC(=O)N[C@@H]2CNOC2)c2ccc(C(F)F)nc2c1: 7.0